Calculated deprotonation enthalpy by substituent (gas phase, 298.15 K, ±2 kJ/mol)

substituent: molecule, product, deprotonation enthalpy (kJ/mol)
hydroxy: O=C(OCO)C(O)F, O=C(OCO)C([O-])F, 1394.4
methylsulfonyl: CS(=O)(=O)COC(=O)C(O)F, CS(=O)(=O)COC(=O)C([O-])F, 1395.6
carbamoyl: NC(=O)COC(=O)C(O)F, NC(=O)COC(=O)C([O-])F, 1397.5
bromo: O=C(OCBr)C(O)F, O=C(OCBr)C([O-])F, 1415.4
hydroxymethyl: O=C(OCCO)C(O)F, O=C(OCCO)C([O-])F, 1417.5
formyl: O=CCOC(=O)C(O)F, O=CCOC(=O)C([O-])F, 1421.6
cyano: N#CCOC(=O)C(O)F, N#CCOC(=O)C([O-])F, 1421.6
methylthio: CSCOC(=O)C(O)F, CSCOC(=O)C([O-])F, 1427.6
acetyl: CC(=O)COC(=O)C(O)F, CC(=O)COC(=O)C([O-])F, 1429.1
ethynyl: C#CCOC(=O)C(O)F, C#CCOC(=O)C([O-])F, 1432.3
trifluoromethyl: O=C(OCC(F)(F)F)C(O)F, O=C(OCC(F)(F)F)C([O-])F, 1433.4
mercapto: O=C(OCS)C(O)F, O=C(OCS)C([O-])F, 1434.7
chloro: O=C(OCCl)C(O)F, O=C(OCCl)C([O-])F, 1438.2
fluoro: O=C(OCF)C(O)F, O=C(OCF)C([O-])F, 1439.6
aminomethyl: NCCOC(=O)C(O)F, NCCOC(=O)C([O-])F, 1440.0
acetamido: CC(=O)NCOC(=O)C(O)F, CC(=O)NCOC(=O)C([O-])F, 1440.3
benzyl: O=C(OCCc1ccccc1)C(O)F, O=C(OCCc1ccccc1)C([O-])F, 1440.9
acetoxy: CC(=O)OCOC(=O)C(O)F, CC(=O)OCOC(=O)C([O-])F, 1443.9
amino: NCOC(=O)C(O)F, NCOC(=O)C([O-])F, 1445.7
tert-butyl: CC(C)(C)COC(=O)C(O)F, CC(C)(C)COC(=O)C([O-])F, 1447.3
methoxycarbonyl: COC(=O)COC(=O)C(O)F, COC(=O)COC(=O)C([O-])F, 1449.3
phenyl: O=C(OCc1ccccc1)C(O)F, O=C(OCc1ccccc1)C([O-])F, 1451.7
methyl: CCOC(=O)C(O)F, CCOC(=O)C([O-])F, 1452.0
methoxy: COCOC(=O)C(O)F, COCOC(=O)C([O-])F, 1452.6
ethyl: CCCOC(=O)C(O)F, CCCOC(=O)C([O-])F, 1453.0
H: COC(=O)C(O)F, COC(=O)C([O-])F, 1453.1
vinyl: C=CCOC(=O)C(O)F, C=CCOC(=O)C([O-])F, 1454.8
dimethylamino: CN(C)COC(=O)C(O)F, CN(C)COC(=O)C([O-])F, 1458.5
isopropyl: CC(C)COC(=O)C(O)F, CC(C)COC(=O)C([O-])F, 1460.0
cyclopropyl: O=C(OCC1CC1)C(O)F, O=C(OCC1CC1)C([O-])F, 1463.1